Computed positions (Å) and forces (eV/Å, ±0.009), distorted molecules. Atoms in the order of the SMILES, hydrogens last

CC(C)(C)[C@@H]1C=C[C@@H](C2CC2)C=C1:

Energy above the relaxed shape: 6.45 eV

{"atoms": ["C", "C", "C", "C", "C", "C", "C", "C", "C", "C", "C", "C", "C", "H", "H", "H", "H", "H", "H", "H", "H", "H", "H", "H", "H", "H", "H", "H", "H", "H", "H", "H", "H"],
 "positions": [[1.03, 1.39, 2.95], [0.18, 1.64, 1.78], [1.11, 2.2, 0.6], [-0.84, 2.68, 2.05], [-0.32, 0.34, 1.22], [0.63, -0.7, 0.99], [0.83, -1.46, -0.26], [0.0, -1.03, -1.38], [-0.74, -2.34, -2.07], [-1.02, -2.41, -3.55], [0.19, -3.09, -2.86], [-1.19, -0.06, -1.32], [-1.18, 0.43, -0.01], [1.97, 0.7, 2.74], [1.53, 2.24, 3.46], [0.46, 0.93, 3.87], [0.62, 2.34, -0.27], [1.58, 3.07, 0.99], [2.0, 1.4, 0.36], [-1.38, 2.98, 1.26], [-1.57, 2.26, 2.7], [-0.28, 3.62, 2.63], [-1.03, 0.04, 2.08], [1.26, -1.03, 1.88], [1.58, -2.19, -0.44], [0.68, -0.63, -2.13], [-1.5, -2.75, -1.32], [-1.81, -2.89, -3.77], [-0.66, -1.49, -4.2], [1.32, -2.88, -3.02], [-0.02, -4.27, -2.87], [-1.75, 0.13, -1.93], [-2.03, 1.15, 0.11]],
 "forces": [[2.4, -2.26, 3.65], [2.95, 1.07, -3.79], [3.67, -2.88, 3.81], [2.35, 1.6, 4.03], [-3.72, -1.2, 0.24], [4.05, -5.27, -2.14], [-2.68, 4.81, 5.05], [-2.73, -1.63, -4.58], [0.56, 2.65, 2.74], [8.0, 6.21, 1.38], [0.28, -5.56, -1.68], [14.55, -3.77, 17.79], [-3.72, 2.73, -2.38], [-2.19, 1.18, 0.21], [-0.55, 0.33, -0.78], [0.79, 0.48, -1.86], [-1.97, 0.73, -2.98], [0.31, 0.72, -0.22], [-2.19, 1.86, 0.67], [-1.31, 1.34, -2.95], [-0.76, -0.21, 1.21], [-1.68, -2.29, -1.6], [0.61, -0.26, -1.04], [-0.75, 0.36, -1.28], [0.56, -0.65, 0.25], [0.1, -0.25, -0.53], [1.27, 0.16, -1.24], [-5.34, -3.74, -2.16], [-1.3, -1.81, 1.36], [-2.38, 0.19, 0.24], [0.94, 2.56, 0.13], [-10.75, 3.38, -11.93], [0.63, -0.56, 0.39]]}

COC/C(=C/C=O)C1CC1:

Energy above the relaxed shape: 8.86 eV

{"atoms": ["C", "O", "C", "C", "C", "C", "O", "C", "C", "C", "H", "H", "H", "H", "H", "H", "H", "H", "H", "H", "H", "H"],
 "positions": [[-1.34, 1.19, -2.95], [-1.56, 0.85, -1.54], [-0.24, 0.61, -1.07], [-0.17, 0.21, 0.32], [-1.14, 0.36, 1.09], [-1.2, -0.06, 2.46], [-2.35, 0.25, 3.43], [1.33, 0.08, 0.86], [1.56, -1.38, 1.77], [2.05, -1.41, 0.14], [-0.86, 1.93, -3.34], [-2.55, 1.46, -2.94], [-1.34, 0.29, -3.47], [0.5, 1.32, -1.32], [0.15, -0.41, -1.61], [-2.16, 0.49, 0.51], [-0.21, 0.05, 3.12], [2.09, 0.89, 0.92], [2.43, -1.31, 2.39], [0.83, -1.9, 1.84], [1.51, -1.7, -0.5], [3.0, -1.19, -0.05]],
 "forces": [[-10.36, -3.46, 3.31], [3.83, 1.24, -0.05], [-0.2, -4.48, -1.56], [8.35, 1.58, -1.48], [-8.93, -1.29, 2.41], [-2.52, 4.42, 7.72], [5.38, -2.14, -5.71], [0.04, -5.47, -0.48], [9.12, 8.74, -7.02], [1.23, 6.34, 12.53], [3.63, 4.48, -1.07], [2.79, 0.02, -1.68], [0.79, -1.48, -1.15], [0.37, 1.11, -0.24], [-0.61, 2.12, 0.61], [1.75, 0.06, 1.62], [-2.18, -1.17, -1.73], [-1.3, -0.82, 0.12], [-0.06, -0.34, 0.64], [-8.27, -5.69, 1.69], [-6.94, -4.25, -7.8], [4.09, 0.48, -0.69]]}

O=C(/C=C/[C@H](O)[C@@H]1CO1)[N+](=O)[O-]:

Energy above the relaxed shape: 1.24 eV

{"atoms": ["O", "C", "C", "C", "C", "O", "C", "C", "O", "N", "O", "O", "H", "H", "H", "H", "H", "H", "H"],
 "positions": [[1.21, 3.05, -0.25], [0.27, 2.72, 0.04], [-0.35, 1.39, -0.09], [0.38, 0.41, -0.63], [-0.12, -0.99, -0.82], [-1.44, -1.17, -0.37], [0.82, -1.96, -0.12], [0.37, -3.28, 0.28], [0.48, -2.21, 1.24], [-0.66, 3.78, 0.71], [-1.7, 3.36, 1.21], [-0.27, 4.92, 0.7], [-1.36, 1.25, 0.25], [1.39, 0.63, -0.97], [-0.11, -1.21, -1.89], [-1.38, -1.31, 0.58], [1.88, -1.79, -0.3], [1.1, -4.07, 0.41], [-0.64, -3.58, 0.05]],
 "forces": [[18.68, 6.5, -5.78], [-17.07, -6.27, 5.16], [-0.63, -0.61, 0.1], [-0.06, 0.18, 0.08], [0.01, 0.0, -0.01], [0.01, -0.02, -0.02], [-0.02, 0.01, 0.01], [-0.01, -0.03, 0.0], [0.01, 0.0, 0.0], [-0.86, 0.1, 0.39], [-0.15, 0.12, 0.11], [0.07, 0.13, 0.0], [0.01, -0.08, -0.03], [0.0, -0.03, 0.0], [-0.01, -0.01, 0.0], [0.0, 0.01, 0.01], [0.01, 0.0, -0.01], [-0.01, 0.0, 0.0], [0.02, 0.01, 0.0]]}

CC(C)[C@H](O)C(=O)CCC(=O)O:

Energy above the relaxed shape: 0.48 eV

{"atoms": ["C", "C", "C", "C", "O", "C", "O", "C", "C", "C", "O", "O", "H", "H", "H", "H", "H", "H", "H", "H", "H", "H", "H", "H", "H", "H"],
 "positions": [[-0.25, -2.42, 0.98], [-0.98, -1.09, 1.17], [-2.37, -1.32, 1.76], [-1.1, -0.32, -0.15], [-1.86, -1.05, -1.08], [0.26, 0.01, -0.74], [0.54, -0.36, -1.86], [1.23, 0.79, 0.11], [2.2, 1.59, -0.74], [1.48, 2.68, -1.48], [0.4, 2.9, -1.39], [2.3, 3.37, -2.29], [-0.18, -2.95, 1.92], [0.76, -2.28, 0.59], [-0.8, -3.04, 0.27], [-0.41, -0.47, 1.86], [-2.3, -1.85, 2.7], [-2.97, -1.91, 1.07], [-2.88, -0.37, 1.93], [-1.58, 0.64, 0.05], [-1.31, -1.1, -1.88], [0.69, 1.44, 0.79], [1.78, 0.07, 0.72], [2.98, 2.05, -0.14], [2.69, 0.95, -1.47], [1.76, 4.04, -2.72]],
 "forces": [[-0.02, 0.0, -0.02], [-0.04, -0.02, 0.02], [0.02, -0.02, -0.03], [0.0, -0.03, -0.03], [0.0, 0.02, 0.02], [0.02, -0.02, 0.01], [-0.02, 0.01, -0.01], [0.03, 0.01, -0.03], [0.41, -0.16, 0.02], [9.48, -2.22, -0.6], [-10.73, 2.15, 0.98], [0.77, 0.31, -0.46], [0.0, -0.01, 0.02], [0.02, 0.0, -0.01], [0.01, 0.01, 0.01], [0.01, 0.01, 0.01], [0.0, 0.0, 0.01], [0.0, 0.0, 0.0], [-0.01, 0.02, 0.01], [-0.01, 0.01, 0.01], [0.01, 0.0, -0.01], [-0.01, 0.0, 0.02], [-0.02, 0.01, 0.0], [0.0, -0.03, 0.01], [0.01, -0.01, 0.04], [0.06, -0.04, 0.02]]}